Computed conformers of CO[C@H]1C(=O)OC[C@@H]1NC(C)=O (isolated molecules, atoms numbered as in the SMILES, hydrogens last, ±0.1 kcal/mol):

| conformer | shape | ΔE (kcal/mol) |
| --- | --- | --- |
| 1 | C1-O2-C3-C4 80°; C7-C8-N9-C10 -65°; C8-N9-C10-C11 -172° | 0.00 |
| 2 | C1-O2-C3-C4 75°; C7-C8-N9-C10 60°; C8-N9-C10-C11 168° | 0.02 |
| 3 | C1-O2-C3-C4 76°; C7-C8-N9-C10 174°; C8-N9-C10-C11 177° | 0.44 |
| 4 | C1-O2-C3-C4 71°; C7-C8-N9-C10 73°; C8-N9-C10-C11 177° | 0.82 |
| 5 | C1-O2-C3-C4 161°; C7-C8-N9-C10 173°; C8-N9-C10-C11 176° | 1.28 |